**Conformers, computed (isolated molecules, atoms numbered as in the SMILES, hydrogens last, from a machine-learned potential, ±0.1 kcal/mol)**

COc1ccccc1C(=O)N[C@@H](N)[C@@]1(CCN(C)C)CCCNC1:

| conformer | shape | energy above the lowest (kcal/mol) |
| --- | --- | --- |
| 1 | C1-O2-C3-C4 1°; C7-C8-C9-O10 -6°; C8-C9-N11-C12 179°; C9-N11-C12-N13 133°; N11-C12-N13-H34 -170°; C12 on C14 axial; C15 on C14 equatorial | 0.00 |
| 2 | C1-O2-C3-C4 2°; C7-C8-C9-O10 -7°; C8-C9-N11-C12 178°; C9-N11-C12-N13 122°; N11-C12-N13-H34 59°; C12 on C14 equatorial; C15 on C14 axial | 3.07 |
| 3 | C1-O2-C3-C4 -89°; C7-C8-C9-O10 106°; C8-C9-N11-C12 -19°; C9-N11-C12-N13 122°; N11-C12-N13-H34 -54°; C12 on C14 equatorial; C15 on C14 axial; hydrogen bond N11-H···N17 1.85 Å | 3.12 |
| 4 | C1-O2-C3-C4 -1°; C7-C8-C9-O10 -4°; C8-C9-N11-C12 -171°; C9-N11-C12-N13 129°; N11-C12-N13-H34 -105°; hydrogen bond N13-H···N17 2.23 Å | 4.24 |
| 5 | C1-O2-C3-C4 3°; C7-C8-C9-O10 -9°; C8-C9-N11-C12 178°; C9-N11-C12-N13 119°; N11-C12-N13-H34 -163° | 4.87 |

COc1ccccc1C(=O)N[C@@H]1CC[C@@H]2CNCCCC[C@@H]2C1:

| conformer | shape | energy above the lowest (kcal/mol) |
| --- | --- | --- |
| 1 | C1-O2-C3-C4 -1°; C7-C8-C9-O10 -5°; C8-C9-N11-C12 -180°; C9-N11-C12-C13 -80°; N11 on C12 equatorial; C16 on C15 axial; C21 on C22 equatorial | 0.00 |
| 2 | C1-O2-C3-C4 1°; C7-C8-C9-O10 -7°; C8-C9-N11-C12 179°; C9-N11-C12-C13 -82° | 3.36 |
| 3 | C1-O2-C3-C4 -2°; C7-C8-C9-O10 5°; C8-C9-N11-C12 179°; C9-N11-C12-C13 -158° | 4.13 |
| 4 | C1-O2-C3-C4 1°; C7-C8-C9-O10 3°; C8-C9-N11-C12 -179°; C9-N11-C12-C13 -158° | 4.87 |
| 5 | C1-O2-C3-C4 2°; C7-C8-C9-O10 -6°; C8-C9-N11-C12 -180°; C9-N11-C12-C13 -80° | 5.36 |

COc1ccccc1C(=O)N[C@@H]1CC[C@@H]2CNCCCC[C@H]2C1:

| conformer | shape | energy above the lowest (kcal/mol) |
| --- | --- | --- |
| 1 | C1-O2-C3-C4 -2°; C7-C8-C9-O10 8°; C8-C9-N11-C12 -179°; C9-N11-C12-C13 -159°; N11 on C12 axial; C16 on C15 equatorial; C21 on C22 equatorial | 0.00 |
| 2 | C1-O2-C3-C4 0°; C7-C8-C9-O10 3°; C8-C9-N11-C12 -177°; C9-N11-C12-C13 -159° | 3.05 |
| 3 | C1-O2-C3-C4 -1°; C7-C8-C9-O10 7°; C8-C9-N11-C12 -179°; C9-N11-C12-C13 -153° | 3.26 |
| 4 | C1-O2-C3-C4 -1°; C7-C8-C9-O10 3°; C8-C9-N11-C12 -179°; C9-N11-C12-C13 62° | 4.03 |
| 5 | C1-O2-C3-C4 1°; C7-C8-C9-O10 -5°; C8-C9-N11-C12 179°; C9-N11-C12-C13 -80° | 4.19 |

COc1ccccc1C(=O)N[C@@H]1CC[C@H]2CNCCCC[C@H]2C1:

| conformer | shape | energy above the lowest (kcal/mol) |
| --- | --- | --- |
| 1 | C1-O2-C3-C4 0°; C7-C8-C9-O10 6°; C8-C9-N11-C12 -180°; C9-N11-C12-C13 -157°; N11 on C12 equatorial; C16 on C15 equatorial; C21 on C22 axial | 0.00 |
| 2 | C1-O2-C3-C4 0°; C7-C8-C9-O10 -1°; C8-C9-N11-C12 179°; C9-N11-C12-C13 -80°; N11 on C12 equatorial; C16 on C15 equatorial; C21 on C22 axial | 0.22 |
| 3 | C1-O2-C3-C4 1°; C7-C8-C9-O10 -4°; C8-C9-N11-C12 -179°; C9-N11-C12-C13 -80°; N11 on C12 equatorial; C16 on C15 equatorial; C21 on C22 axial | 0.80 |
| 4 | C1-O2-C3-C4 87°; C7-C8-C9-O10 -15°; C8-C9-N11-C12 -180°; C9-N11-C12-C13 63°; N11 on C12 equatorial; C16 on C15 equatorial; C21 on C22 axial | 4.12 |
| 5 | C1-O2-C3-C4 -4°; C7-C8-C9-O10 120°; C8-C9-N11-C12 -177°; C9-N11-C12-C13 -156°; N11 on C12 equatorial; C16 on C15 equatorial; C21 on C22 axial | 4.51 |

COc1ccccc1C(=O)N[C@@H]1CCO[C@@H]1NO:

| conformer | shape | energy above the lowest (kcal/mol) |
| --- | --- | --- |
| 1 | C1-O2-C3-C4 8°; C7-C8-C9-O10 21°; C8-C9-N11-C12 -171°; C9-N11-C12-C13 -94°; O15-C16-N17-O18 163° | 0.00 |
| 2 | C1-O2-C3-C4 0°; C7-C8-C9-O10 10°; C8-C9-N11-C12 179°; C9-N11-C12-C13 -121°; O15-C16-N17-O18 -73°; hydrogen bond N11-H···O18 2.22 Å | 0.46 |
| 3 | C1-O2-C3-C4 -1°; C7-C8-C9-O10 1°; C8-C9-N11-C12 -179°; C9-N11-C12-C13 -74°; O15-C16-N17-O18 57°; hydrogen bond O18-H···O15 2.21 Å | 0.81 |
| 4 | C1-O2-C3-C4 -5°; C7-C8-C9-O10 5°; C8-C9-N11-C12 -177°; C9-N11-C12-C13 -162°; O15-C16-N17-O18 -72° | 1.06 |

COc1ccccc1C(=O)N[C@@H]1CCO[C@H]1NO:

| conformer | shape | energy above the lowest (kcal/mol) |
| --- | --- | --- |
| 1 | C1-O2-C3-C4 -2°; C7-C8-C9-O10 6°; C8-C9-N11-C12 -177°; C9-N11-C12-C13 -153°; O15-C16-N17-O18 66°; hydrogen bond O18-H···O10 2.02 Å | 0.00 |
| 2 | C1-O2-C3-C4 -1°; C7-C8-C9-O10 0°; C8-C9-N11-C12 177°; C9-N11-C12-C13 -178°; O15-C16-N17-O18 70°; hydrogen bond N17-H···O10 2.23 Å | 0.82 |
| 3 | C1-O2-C3-C4 -4°; C7-C8-C9-O10 11°; C8-C9-N11-C12 -173°; C9-N11-C12-C13 -65°; O15-C16-N17-O18 52°; hydrogen bond O18-H···O15 2.18 Å | 1.92 |
| 4 | C1-O2-C3-C4 -2°; C7-C8-C9-O10 5°; C8-C9-N11-C12 -174°; C9-N11-C12-C13 -73°; O15-C16-N17-O18 -56°; hydrogen bond O18-H···O15 2.24 Å | 2.40 |